Isomers of C11H14F3NO3, calculated (isolated molecules, 298.15 K, machine-learned potential, ±1.2 kJ/mol):

isomer,enthalpy above the lowest of these (kJ/mol)
CCOC#C[C@@H]1CCC[C@]1(/C=N/O)OC(F)(F)F,3
CCOC#C[C@@H]1CCC[C@@]1(/C=N\O)OC(F)(F)F,14
CCOC#C[C@@H]1CCC[C@@]1(/C=N/O)OC(F)(F)F,0
CCOC#C[C@@H]1CCC[C@]1(/C=N\O)OC(F)(F)F,11